# Vibrations (computed, gas phase, harmonic)

## NC(=O)C/C=C\c1cccc(S)c1, C10H11NOS

Vibrational wavenumbers, cm⁻¹: 23, 47, 64, 106, 132, 143, 186, 210, 218, 246, 329, 404, 420, 440, 466, 471, 541, 549, 602, 667, 691, 710, 727, 755, 807, 887, 906, 911, 940, 952, 961, 988, 993, 1014, 1029, 1106, 1109, 1142, 1188, 1196, 1225, 1270, 1302, 1314, 1362, 1385, 1438, 1455, 1492, 1518, 1614, 1630, 1641, 1690, 1760, 2704, 3047, 3132, 3145, 3165, 3177, 3186, 3190, 3202, 3611, 3753
Zero-point energy: 5.126 eV
Entropy at 298.15 K (vibrations below 60 cm^-1 counted as 60): 478.3 J/(mol K)
Rotational constants (GHz): 1.029, 0.462, 0.329

## NC(=O)C/C=C\c1cccc([N+](=O)[O-])c1, C10H10N2O3

Vibrational wavenumbers, cm⁻¹: 38, 48, 63, 65, 111, 124, 178, 221, 247, 316, 339, 394, 417, 422, 451, 466, 529, 537, 550, 615, 656, 683, 707, 719, 745, 774, 818, 833, 898, 934, 940, 954, 964, 1000, 1005, 1019, 1034, 1101, 1105, 1128, 1182, 1195, 1231, 1267, 1294, 1312, 1343, 1386, 1400, 1434, 1469, 1486, 1520, 1586, 1625, 1638, 1665, 1691, 1764, 3058, 3119, 3161, 3186, 3189, 3207, 3236, 3244, 3590, 3725
Zero-point energy: 5.229 eV
Entropy at 298.15 K (vibrations below 60 cm^-1 counted as 60): 488.5 J/(mol K)
Rotational constants (GHz): 0.871, 0.439, 0.301

## NC(=O)c1cccc(/C=C\CC=O)c1, C11H11NO2

Vibrational wavenumbers, cm⁻¹: 43, 66, 92, 101, 128, 154, 172, 233, 266, 324, 379, 399, 421, 432, 470, 495, 512, 545, 615, 623, 670, 712, 734, 743, 785, 818, 836, 912, 935, 953, 991, 1003, 1008, 1018, 1046, 1088, 1100, 1110, 1152, 1183, 1213, 1230, 1265, 1297, 1320, 1353, 1394, 1424, 1436, 1461, 1475, 1523, 1627, 1642, 1661, 1684, 1748, 1766, 2951, 3037, 3126, 3152, 3174, 3177, 3198, 3215, 3228, 3576, 3717
Zero-point energy: 5.414 eV
Entropy at 298.15 K (vibrations below 60 cm^-1 counted as 60): 470.0 J/(mol K)
Rotational constants (GHz): 0.892, 0.587, 0.366